**Calculated tautomeric equilibria (gas phase, 298.15 K, ±0.4 kcal/mol)**

tautomer A	tautomer B	ΔH (A to B) (kcal/mol)	ΔG (A to B) (kcal/mol)	B at equilibrium (%)
CCCNC=C(N)O	CCCNCC(N)=O	-21.2	-21.4	>99
CCCNCC(=N)O	CCCNCC(N)=O	-12.8	-13.0	>99
C=C(O)OCNCCC	CCCNCOC(C)=O	-27.0	-27.3	>99